Enthalpies of homolysis (calculated, gas phase, 298.15 K, ±0.5 kcal/mol)

NCNC(=O)CO:

| bond | radicals formed | enthalpy of homolysis (kcal/mol) |
| --- | --- | --- |
| N-H | NC[N]C(=O)CO + [H] | 108.3 |
| O-H | NCNC(=O)C[O] + [H] | 105.5 |
| N-H | [NH]CNC(=O)CO + [H] | 101.8 |
| C-N | [NH]CN + O=[C]CO | 99.2 |
| C-H | N[CH]NC(=O)CO + [H] | 93.7 |
| C-N | [CH2]N + [NH]C(=O)CO | 93.3 |
| C-O | [CH2]C(=O)NCN + [OH] | 91.8 |
| C-C | NCN[C]=O + [CH2]O | 85.9 |
| C-H | NCNC(=O)[CH]O + [H] | 84.8 |
| C-N | [NH2] + [CH2]NC(=O)CO | 83.3 |

NCNC(=O)C[N+](=O)[O-]:

| bond | radicals formed | enthalpy of homolysis (kcal/mol) |
| --- | --- | --- |
| N-H | NC[N]C(=O)C[N+](=O)[O-] + [H] | 110.3 |
| N-H | [NH]CNC(=O)C[N+](=O)[O-] + [H] | 103.5 |
| C-N | [NH]CN + O=[C]C[N+](=O)[O-] | 100.4 |
| C-H | NCNC(=O)[CH][N+](=O)[O-] + [H] | 95.9 |
| C-N | [CH2]N + [NH]C(=O)C[N+](=O)[O-] | 95.6 |
| C-H | N[CH]NC(=O)C[N+](=O)[O-] + [H] | 93.2 |
| C-C | NCN[C]=O + [CH2][N+](=O)[O-] | 85.6 |
| C-N | [NH2] + [CH2]NC(=O)C[N+](=O)[O-] | 83.2 |
| C-N | [CH2]C(=O)NCN + O=[N+][O-] | 55.2 |

O=C(CB(O)O)NCS:

| bond | radicals formed | enthalpy of homolysis (kcal/mol) |
| --- | --- | --- |
| B-O | O=C(C[B]O)NCS + [OH] | 154.3 |
| O-H | [O]B(O)CC(=O)NCS + [H] | 116.7 |
| N-H | O=C(CB(O)O)[N]CS + [H] | 109.5 |
| C-B | [CH2]C(=O)NCS + O[B]O | 106.4 |
| C-N | O=[C]CB(O)O + [NH]CS | 99.5 |
| C-H | O=C([CH]B(O)O)NCS + [H] | 93.8 |
| C-H | O=C(CB(O)O)N[CH]S + [H] | 92.4 |
| C-N | [NH]C(=O)CB(O)O + [CH2]S | 92.3 |
| C-C | O=[C]NCS + [CH2]B(O)O | 91.0 |
| S-H | O=C(CB(O)O)NC[S] + [H] | 88.5 |
| C-S | [CH2]NC(=O)CB(O)O + [SH] | 69.1 |

O=C(CBr)NCCO:

| bond | radicals formed | enthalpy of homolysis (kcal/mol) |
| --- | --- | --- |
| N-H | O=C(CBr)[N]CCO + [H] | 109.4 |
| O-H | [O]CCNC(=O)CBr + [H] | 106.1 |
| C-N | [NH]C(=O)CBr + [CH2]CO | 100.4 |
| C-N | O=[C]CBr + [NH]CCO | 97.7 |
| C-O | [CH2]CNC(=O)CBr + [OH] | 96.4 |
| C-H | O=C([CH]Br)NCCO + [H] | 94.4 |
| C-H | O=C(CBr)N[CH]CO + [H] | 93.8 |
| C-H | O=C(CBr)NC[CH]O + [H] | 92.7 |
| C-C | O=[C]NCCO + [CH2]Br | 87.3 |
| C-C | [CH2]NC(=O)CBr + [CH2]O | 82.1 |
| C-Br | [CH2]C(=O)NCCO + [Br] | 66.2 |

O=C(CBr)NCF:

| bond | radicals formed | enthalpy of homolysis (kcal/mol) |
| --- | --- | --- |
| N-H | O=C(CBr)[N]CF + [H] | 111.0 |
| C-F | [CH2]NC(=O)CBr + [F] | 108.5 |
| C-N | [NH]C(=O)CBr + [CH2]F | 102.6 |
| C-H | O=C(CBr)N[CH]F + [H] | 98.9 |
| C-N | O=[C]CBr + [NH]CF | 95.9 |
| C-H | O=C([CH]Br)NCF + [H] | 93.8 |
| C-C | O=[C]NCF + [CH2]Br | 86.6 |
| C-Br | [CH2]C(=O)NCF + [Br] | 65.5 |

O=C(CBr)NCO:

| bond | radicals formed | enthalpy of homolysis (kcal/mol) |
| --- | --- | --- |
| N-H | O=C(CBr)[N]CO + [H] | 110.5 |
| O-H | [O]CNC(=O)CBr + [H] | 107.7 |
| C-N | [NH]C(=O)CBr + [CH2]O | 100.0 |
| C-N | O=[C]CBr + [NH]CO | 98.3 |
| C-H | O=C([CH]Br)NCO + [H] | 94.0 |
| C-H | O=C(CBr)N[CH]O + [H] | 92.7 |
| C-O | [CH2]NC(=O)CBr + [OH] | 92.4 |
| C-C | O=[C]NCO + [CH2]Br | 87.5 |
| C-Br | [CH2]C(=O)NCO + [Br] | 65.7 |

O=C(CCO)NCCO:

| bond | radicals formed | enthalpy of homolysis (kcal/mol) |
| --- | --- | --- |
| N-H | O=C(CCO)[N]CCO + [H] | 107.8 |
| O-H | [O]CCC(=O)NCCO + [H] | 106.8 |
| O-H | [O]CCNC(=O)CCO + [H] | 105.4 |
| C-N | [NH]C(=O)CCO + [CH2]CO | 98.7 |
| C-N | O=[C]CCO + [NH]CCO | 97.9 |
| C-O | [CH2]CC(=O)NCCO + [OH] | 96.6 |
| C-H | O=C([CH]CO)NCCO + [H] | 96.0 |
| C-O | [CH2]CNC(=O)CCO + [OH] | 96.0 |
| C-H | O=C(C[CH]O)NCCO + [H] | 93.9 |
| C-H | O=C(CCO)N[CH]CO + [H] | 93.2 |
| C-H | O=C(CCO)NC[CH]O + [H] | 92.3 |
| C-C | O=[C]NCCO + [CH2]CO | 91.0 |
| C-C | [CH2]C(=O)NCCO + [CH2]O | 85.4 |
| C-C | [CH2]NC(=O)CCO + [CH2]O | 81.8 |

O=C(CCO)NCF:

| bond | radicals formed | enthalpy of homolysis (kcal/mol) |
| --- | --- | --- |
| N-H | O=C(CCO)[N]CF + [H] | 110.4 |
| C-F | [CH2]NC(=O)CCO + [F] | 109.2 |
| O-H | [O]CCC(=O)NCF + [H] | 107.8 |
| C-N | [NH]C(=O)CCO + [CH2]F | 101.9 |
| C-H | O=C(CCO)N[CH]F + [H] | 99.7 |
| C-N | O=[C]CCO + [NH]CF | 97.1 |
| C-O | [CH2]CC(=O)NCF + [OH] | 96.9 |
| C-H | O=C([CH]CO)NCF + [H] | 96.3 |
| C-H | O=C(C[CH]O)NCF + [H] | 96.1 |
| C-C | O=[C]NCF + [CH2]CO | 91.3 |
| C-C | [CH2]C(=O)NCF + [CH2]O | 85.8 |